# Proton affinities, calculated (isolated molecules, 298.15 K, machine-learned potential, ±2 kJ/mol)

## COC(=O)c1ccnc([N+](=O)[O-])c1

ion formed: atom | proton affinity (kJ/mol)
COC(=O)c1cc[nH+]c([N+](=O)[O-])c1: N | 869.8
COC(=[OH+])c1ccnc([N+](=O)[O-])c1: O | 777.7
C[OH+]C(=O)c1ccnc([N+](=O)[O-])c1: O | 693.4

## CCc1cc(-c2ccccc2)oc1C(N)=O

CCc1cc(-c2ccccc2)oc1C(N)=[OH+]: O | 918.4

## CCC(C)(C)N(C)C

CCC(C)(C)[NH+](C)C: N | 983.2

## CC(C)(C)C1COOC1

CC(C)(C)C1CO[OH+]C1: O | 781.8

## O=C1C=CC(=O)C(Oc2ccccc2)=C1

O=C1C=CC(=[OH+])C=C1Oc1ccccc1: O | 857.8
O=C1C=CC(=[OH+])C(Oc2ccccc2)=C1: O | 836.4
O=C1C=CC(=O)C([OH+]c2ccccc2)=C1: O | 772.0

## CN(C)CC(O)CC1CC1

C[NH+](C)CC(O)CC1CC1: N | 980.9

## CS(=O)(=O)OCc1ccc([N+](=O)[O-])cc1

CS(=O)(=[OH+])OCc1ccc([N+](=O)[O-])cc1: O | 794.0
CS(=O)(=O)[OH+]Cc1ccc([N+](=O)[O-])cc1: O | 731.0

## Oc1c[nH]c(Cc2ccccc2)n1

Oc1c[nH]c(Cc2ccccc2)[nH+]1: N | 964.1
[OH2+]c1c[nH]c(Cc2ccccc2)n1: O | 767.7

## O=C(O)CSCC1CC1

O=C(O)C[SH+]CC1CC1: S | 846.2
OC(=[OH+])CSCC1CC1: O | 834.2

## O=C(C=CF)OCc1ccccc1

[OH+]=C(C=CF)OCc1ccccc1: O | 846.4
O=C(C=CF)[OH+]Cc1ccccc1: O | 772.9

## CS(=O)(=O)C(CCC(=O)O)CCc1ccccc1

CS(=O)(=O)C(CCC(O)=[OH+])CCc1ccccc1: O | 886.3
CS(=O)(=[OH+])C(CCC(=O)O)CCc1ccccc1: O | 876.4